## Reaction enthalpies from bond strengths, calculated (gas phase, 298.15 K, bond dissociation enthalpies in kcal/mol, ±0.5 kcal/mol)

CC(C)c1cc([N+](=O)[O-])nc(Br)n1 + C (methane) → CC(C)C (isobutane) + O=[N+]([O-])c1ccnc(Br)n1
Broken: C-C in CC(C)c1cc([N+](=O)[O-])nc(Br)n1 101.9, C-H in C (methane) 104.7
Formed: C-C in CC(C)C (isobutane) 88.2, C-H in O=[N+]([O-])c1ccnc(Br)n1 109.0
ΔH = 206.6 - 197.2 = 9.4 kcal/mol

CCCCC(F)(F)F + Cl (hydrogen chloride) → CC(Cl)CCC(F)(F)F + [H][H] (hydrogen)
Broken: C-H in CCCCC(F)(F)F 99.0, Cl-H in Cl (hydrogen chloride) 103.0
Formed: C-Cl in CC(Cl)CCC(F)(F)F 85.3, H-H in [H][H] (hydrogen) 104.1
ΔH = 202.0 - 189.4 = 12.6 kcal/mol